# Computed conformers (isolated molecules, atoms numbered as in the SMILES, hydrogens last, ±0.4 kJ/mol)

## CON1CC[C@@H](C#N)CC1=O

conformer,shape,ΔE (kJ/mol)
1,C1-O2-N3-C4 -128°,0.00
2,C1-O2-N3-C4 127°,1.69
3,C1-O2-N3-C4 134°,14.22
4,C1-O2-N3-C4 -132°,17.14
5,C1-O2-N3-C4 132°,22.00

## CON1CC[C@@H](C(C)(C)C)CC1=O

conformer,shape,ΔE (kJ/mol)
1,C1-O2-N3-C4 -129°; C5-C6-C7-C8 58°,0.00
2,C1-O2-N3-C4 116°; C5-C6-C7-C8 174°,4.46
3,C1-O2-N3-C4 125°; C5-C6-C7-C8 -42°,8.00
4,C1-O2-N3-C4 133°; C5-C6-C7-C8 -169°,13.16

## CON1CC[C@@H](C(F)(F)F)CC1=O

conformer,shape,ΔE (kJ/mol)
1,C1-O2-N3-C4 -128°; C5-C6-C7-F8 -60°,0.00
2,C1-O2-N3-C4 133°; C5-C6-C7-F8 -175°,13.30
3,C1-O2-N3-C4 -131°; C5-C6-C7-F8 -62°,14.77
4,C1-O2-N3-C4 -128°; C5-C6-C7-F8 65°,18.26
5,C1-O2-N3-C4 131°; C5-C6-C7-F8 65°,19.56